**Reaction energies (computed, isolated molecules, 298.15 K, machine-learned potential, ±0.03 eV)**

reaction: type, ΔH (eV), Gibbs energy of reaction (eV)
O=[N+]([O-])C1CNCS1 + chlorine (ClCl) ⇌ O=[N+]([O-])C1CNC(Cl)S1 + hydrogen chloride (Cl): chlorination of a saturated carbon, -1.174, -1.158
O=[N+]([O-])C1CNCS1 + hydrogen peroxide (OO) ⇌ O=[N+]([O-])C1CNCS1=O + water (O): oxidation of the sulfur atom with hydrogen peroxide, -2.038, -1.985
O=[N+]([O-])C1CNCS1 + 3 hydrogen ([H][H]) ⇌ NC1CNCS1 + 2 water (O): reduction of the nitro group with hydrogen, -4.553, -4.409
O=[N+]([O-])C1CNCS1 + chlorine (ClCl) ⇌ O=[N+]([O-])C1SCNC1Cl + hydrogen chloride (Cl): chlorination of a saturated carbon, -1.223, -1.196
O=C(O)c1ccns1 + chlorine (ClCl) ⇌ O=C(O)c1cc(Cl)ns1 + hydrogen chloride (Cl): chlorination of the aromatic ring, -1.216, -1.196
O=C(O)c1ccns1 + nitric acid (O[N+](=O)[O-]) ⇌ O=C(O)c1cc([N+](=O)[O-])ns1 + water (O): nitration of the aromatic ring with nitric acid, -1.055, -1.002
O=C(O)c1ccns1 ⇌ c1cnsc1 + carbon dioxide (O=C=O): loss of carbon dioxide, -0.291, -0.743
O=C(O)c1ccns1 + chlorine (ClCl) ⇌ O=C(O)c1sncc1Cl + hydrogen chloride (Cl): chlorination of the aromatic ring, -1.058, -1.035
O=C(O)c1ccns1 + methanol (CO) ⇌ COC(=O)c1ccns1 + water (O): esterification with methanol, -0.239, -0.193
O=C(O)c1ccns1 + nitric acid (O[N+](=O)[O-]) ⇌ O=C(O)c1sncc1[N+](=O)[O-] + water (O): nitration of the aromatic ring with nitric acid, -0.930, -0.842
O=C(O)c1ccns1 + methane (C) ⇌ Cc1ccns1 + formic acid (O=CO): exchange of groups with methane, 0.301, 0.189
O=C(O)c1ccns1 + methylamine (CN) ⇌ CNC(=O)c1ccns1 + water (O): condensation of the acid with methylamine, -0.298, -0.278
Cc1cnc(F)[nH]1 + chlorine (ClCl) ⇌ Fc1ncc(CCl)[nH]1 + hydrogen chloride (Cl): chlorination of a saturated carbon, -1.159, -1.144
Cc1cnc(F)[nH]1 + nitric acid (O[N+](=O)[O-]) ⇌ Cc1[nH]c(F)nc1[N+](=O)[O-] + water (O): nitration of the aromatic ring with nitric acid, -1.209, -1.158
C=CCSc1nnsn1 + methane (C) ⇌ propene (C=CC) + CSc1nnsn1: exchange of groups with methane, 0.108, 0.005
C=CCSc1nnsn1 + 1,3-butadiene (C=CC=C) ⇌ C1=CCC(CSc2nnsn2)CC1: Diels-Alder reaction with 1,3-butadiene, -1.760, -1.110
C=CCSc1nnsn1 + hydrogen bromide (Br) ⇌ CC(Br)CSc1nnsn1: addition of hydrogen bromide to the C=C bond, -0.860, -0.388
C=CCSc1nnsn1 + hydrogen ([H][H]) ⇌ CCCSc1nnsn1: hydrogenation of the C=C bond, -1.332, -0.967
C=CCSc1nnsn1 + hydrogen chloride (Cl) ⇌ ClCCCSc1nnsn1: addition of hydrogen chloride to the C=C bond, -0.690, -0.220
C=CCSc1nnsn1 + bromine (BrBr) ⇌ BrCC(Br)CSc1nnsn1: addition of bromine to the C=C bond, -1.216, -0.696
C=CCSc1nnsn1 + chlorine (ClCl) ⇌ C=CC(Cl)Sc1nnsn1 + hydrogen chloride (Cl): chlorination of a saturated carbon, -1.123, -1.099
C=CCSc1nnsn1 + methane (C) ⇌ ethylene (C=C) + CCSc1nnsn1: exchange of groups with methane, 0.205, 0.145
N#CCS(=O)(=O)NCS + water (O) ⇌ NC(=O)CS(=O)(=O)NCS: addition of water to the C≡N bond, -0.950, -0.439
N#CCS(=O)(=O)NCS + chlorine (ClCl) ⇌ N#CC(Cl)S(=O)(=O)NCS + hydrogen chloride (Cl): chlorination of a saturated carbon, -0.842, -0.827
N#CCS(=O)(=O)NCS + methane (C) ⇌ hydrogen cyanide (C#N) + CCS(=O)(=O)NCS: exchange of groups with methane, 0.143, 0.126
N#CCS(=O)(=O)NCS + chlorine (ClCl) ⇌ N#CCS(=O)(=O)NC(S)Cl + hydrogen chloride (Cl): chlorination of a saturated carbon, -1.162, -1.129
N#CCS(=O)(=O)NCS + methane (C) ⇌ acetonitrile (CC#N) + CS(=O)(=O)NCS: exchange of groups with methane, -0.159, -0.217
CP(C)c1nncs1 + chlorine (ClCl) ⇌ CP(CCl)c1nncs1 + hydrogen chloride (Cl): chlorination of a saturated carbon, -1.129, -1.099
CP(C)c1nncs1 + nitric acid (O[N+](=O)[O-]) ⇌ CP(C)c1nnc([N+](=O)[O-])s1 + water (O): nitration of the aromatic ring with nitric acid, -0.872, -0.822
CP(C)c1nncs1 + chlorine (ClCl) ⇌ CP(C)c1nnc(Cl)s1 + hydrogen chloride (Cl): chlorination of the aromatic ring, -1.094, -1.073
O=P(O)(O)OC=CCF + hydrogen bromide (Br) ⇌ O=P(O)(O)OC(Br)CCF: addition of hydrogen bromide to the C=C bond, -0.812, -0.281
O=P(O)(O)OC=CCF + water (O) ⇌ O=P(O)(O)OC(O)CCF: addition of water to the C=C bond, -0.901, -0.335
O=P(O)(O)OC=CCF + chlorine (ClCl) ⇌ O=P(O)(O)OC=CC(F)Cl + hydrogen chloride (Cl): chlorination of a saturated carbon, -1.311, -1.274
O=P(O)(O)OC=CCF + methane (C) ⇌ CC=COP(=O)(O)O + fluoromethane (CF): exchange of groups with methane, 0.180, 0.118
O=P(O)(O)OC=CCF + hydrogen chloride (Cl) ⇌ O=P(O)(O)OCC(Cl)CF: addition of hydrogen chloride to the C=C bond, -0.690, -0.170
O=P(O)(O)OC=CCF + hydrogen chloride (Cl) ⇌ O=P(O)(O)OC(Cl)CCF: addition of hydrogen chloride to the C=C bond, -0.767, -0.235
O=P(O)(O)OC=CCF + methane (C) ⇌ C=COP(=O)(O)O + CCF: exchange of groups with methane, 0.100, 0.010
O=P(O)(O)OC=CCF + bromine (BrBr) ⇌ O=P(O)(O)OC(Br)C(Br)CF: addition of bromine to the C=C bond, -1.120, -0.576
CC(C=O)C(F)(F)F + hydrogen cyanide (C#N) ⇌ CC(C(O)C#N)C(F)(F)F: addition of hydrogen cyanide to the carbonyl group, -0.558, -0.062
CC(C=O)C(F)(F)F + hydrogen ([H][H]) ⇌ CC(CO)C(F)(F)F: hydrogenation of the C=O bond, -0.849, -0.451
CC(C=O)C(F)(F)F + hydrogen peroxide (OO) ⇌ CC(C(=O)O)C(F)(F)F + water (O): oxidation of the C(=O)-H group with hydrogen peroxide, -3.765, -3.695
CC(C=O)C(F)(F)F + methane (C) ⇌ CC(C)C=O + fluoroform (FC(F)F): exchange of groups with methane, 0.277, 0.208
CC(C=O)C(F)(F)F + methylamine (CN) ⇌ CN=CC(C)C(F)(F)F + water (O): imine formation with methylamine, -0.285, -0.220
CC(C=O)C(F)(F)F + chlorine (ClCl) ⇌ O=CC(CCl)C(F)(F)F + hydrogen chloride (Cl): chlorination of a saturated carbon, -1.057, -1.034
CC(C=O)C(F)(F)F + chlorine (ClCl) ⇌ CC(Cl)(C=O)C(F)(F)F + hydrogen chloride (Cl): chlorination of a saturated carbon, -1.103, -1.061
CC(C=O)C(F)(F)F + methane (C) ⇌ acetaldehyde (CC=O) + CCC(F)(F)F: exchange of groups with methane, -0.021, -0.109